# Calculated reaction thermochemistry (isolated molecules, 298.15 K, ±3 kJ/mol)

| reaction | heat of reaction (kJ/mol) |
| --- | --- |
| CS(=O)(=O)COC(=O)C(N)C(F)(F)F + ClCl → NC(C(=O)OCS(=O)(=O)CCl)C(F)(F)F + Cl | -94 |
| CS(=O)(=O)COC(=O)C(N)C(F)(F)F + C → CC(N)C(=O)OCS(C)(=O)=O + FC(F)F | 12 |
| CS(=O)(=O)COC(=O)C(N)C(F)(F)F + O → CS(=O)(=O)CO + NC(C(=O)O)C(F)(F)F | -3 |
| CS(=O)(=O)COC(=O)C(N)C(F)(F)F + ClCl → CS(=O)(=O)COC(=O)C(N)(Cl)C(F)(F)F + Cl | -113 |
| CS(=O)(=O)COC(=O)C(N)C(N)=O + C → CC(N)C(N)=O + CS(=O)(=O)COC=O | 39 |
| CS(=O)(=O)COC(=O)C(N)C(N)=O + C → CC(N)C(=O)OCS(C)(=O)=O + NC=O | 37 |
| CS(=O)(=O)COC(=O)C(N)C(N)=O + ClCl → CS(=O)(=O)C(Cl)OC(=O)C(N)C(N)=O + Cl | -101 |
| CS(=O)(=O)COC(=O)C(N)C(N)=O + ClCl → CS(=O)(=O)COC(=O)C(N)(Cl)C(N)=O + Cl | -103 |